## Reaction thermochemistry, calculated (isolated molecules, 298.15 K, ±0.5 kcal/mol)

reaction: reaction enthalpy (kcal/mol) | Gibbs energy of reaction (kcal/mol) | log10 K
CCC=NCCN + [H][H] (hydrogen) -> CCCNCCN: -18.7 | -10.2 | 7.5
CCC=NCCN + C (methane) -> CCC=NCC + CN (methylamine): 5.5 | 3.4 | -2.5
CCC=NCCN + ClCl (chlorine) -> CCC=NCC(N)Cl + Cl (hydrogen chloride): -36.0 | -35.2 | 25.8
CCC=NCCN + ClCl (chlorine) -> NCCN=CCCCl + Cl (hydrogen chloride): -28.2 | -27.9 | 20.4